# Computed enthalpies of isomers (gas phase, 298.15 K)

## C14H20FNO (±3 kJ/mol)

{"isomer": "CN(Cc1ccc(F)cc1)C(=O)CC(C)(C)C", "enthalpy_above_the_lowest_of_these_kj_per_mol": 0.0}
{"isomer": "CO[C@@H]1CC[C@@H](Cc2cccc(F)c2)CCN1", "enthalpy_above_the_lowest_of_these_kj_per_mol": 84.9}

## C6H9FO2 (±0.8 kJ/mol)

{"isomer": "C/C(O)=C/C(=O)CCF", "enthalpy_above_the_lowest_of_these_kj_per_mol": 0.0}
{"isomer": "C/C(O)=C\\C(=O)CCF", "enthalpy_above_the_lowest_of_these_kj_per_mol": 41.5}

## C15H18F2N4O3 (±1.4 kJ/mol)

{"isomer": "NC(=O)[C@@]1(F)C[C@@H]1C(=O)N[C@@H]1Cc2c1[nH]c1c2C[C@H](O)[C@@H](CF)N1", "enthalpy_above_the_lowest_of_these_kj_per_mol": 0.0}
{"isomer": "NC(=O)[C@@]1(F)C[C@@H]1C(=O)N[C@@H]1Cc2c1[nH]c1c2C[C@@H](O)[C@@H](CF)N1", "enthalpy_above_the_lowest_of_these_kj_per_mol": 11.2}
{"isomer": "NC(=O)[C@@]1(F)C[C@@H]1C(=O)N[C@H]1Cc2c1[nH]c1c2C[C@@H](O)[C@@H](CF)N1", "enthalpy_above_the_lowest_of_these_kj_per_mol": 11.6}
{"isomer": "NC(=O)[C@@]1(F)C[C@@H]1C(=O)N[C@@H]1Cc2c1[nH]c1c2C[C@@H](O)[C@H](CF)N1", "enthalpy_above_the_lowest_of_these_kj_per_mol": 19.7}

## C12H20N2OSi (±3 kJ/mol)

{"isomer": "C[Si](C)(C)CNC(=O)Cc1ccc(N)cc1", "enthalpy_above_the_lowest_of_these_kj_per_mol": 0.0}
{"isomer": "C[Si](C)(C)CNC(=O)[C@@H](N)c1ccccc1", "enthalpy_above_the_lowest_of_these_kj_per_mol": 14.7}
{"isomer": "C[Si](C)(C)COC(=N)Cc1ccc(N)cc1", "enthalpy_above_the_lowest_of_these_kj_per_mol": 76.0}

## C8H11NO2 (±0.9 kJ/mol)

{"isomer": "C=C(C)/C=C/C(=O)CC(N)=O", "enthalpy_above_the_lowest_of_these_kj_per_mol": 0.0}
{"isomer": "C=C(C)/C=C\\C(=O)CC(N)=O", "enthalpy_above_the_lowest_of_these_kj_per_mol": 22.4}

## C16H22BClNO4P (±1.4 kJ/mol)

{"isomer": "C[P@@](CCl)c1ccc(/C(COC=O)=C(/B(O)O)C2CCCC2)nc1", "enthalpy_above_the_lowest_of_these_kj_per_mol": 0.0}
{"isomer": "C[P@@](CCl)c1ccc(/C(COC=O)=C(\\B(O)O)C2CCCC2)nc1", "enthalpy_above_the_lowest_of_these_kj_per_mol": 6.6}